**Calculated isomers of C3H8N2O (gas phase, 298.15 K, ±0.7 kJ/mol)**

isomer: enthalpy above the lowest of these (kJ/mol)
N/C=N/CCO: 0.0
N/C=N\CCO: 3.1